## Computed bond dissociation enthalpies of CC(C=O)OS(C)(=O)=O (isolated molecules, 298.15 K, machine-learned potential, ±0.5 kcal/mol)

bond: radicals formed, bond dissociation enthalpy (kcal/mol)
C-H: [CH2]S(=O)(=O)OC(C)C=O + hydrogen atom ([H]), 104.7
C-H: [CH2]C(C=O)OS(C)(=O)=O + hydrogen atom ([H]), 103.3
C-H: CC([C]=O)OS(C)(=O)=O + hydrogen atom ([H]), 90.0
C-H: C[C](C=O)OS(C)(=O)=O + hydrogen atom ([H]), 87.5
C-C: methyl radical ([CH3]) + CS(=O)(=O)O[CH]C=O, 83.0
O-S: CC([O])C=O + C[S](=O)=O, 80.8
C-C: C[CH]OS(C)(=O)=O + formyl radical ([CH]=O), 80.5
C-S: CC(C=O)O[S](=O)=O + methyl radical ([CH3]), 78.4
C-O: C[CH]C=O + CS([O])(=O)=O, 77.2